**Calculated dissociation curves of methane, C and nitromethane, C[N+](=O)[O-], C···N (gas phase, molecules kept rigid in the shapes that they have in contact, zero with the same shapes far apart, machine-learned potential, ±0.1 kcal/mol)**

{"distance_angstrom": 3.01, "energy_kcal_per_mol": -0.4}
{"distance_angstrom": 3.21, "energy_kcal_per_mol": -1.4}
{"distance_angstrom": 3.41, "energy_kcal_per_mol": -1.6}
{"distance_angstrom": 3.61, "energy_kcal_per_mol": -1.5}
{"distance_angstrom": 3.81, "energy_kcal_per_mol": -1.2}
{"distance_angstrom": 4.11, "energy_kcal_per_mol": -0.9}
{"distance_angstrom": 4.41, "energy_kcal_per_mol": -0.6}
{"distance_angstrom": 4.91, "energy_kcal_per_mol": -0.3}
{"distance_angstrom": 5.41, "energy_kcal_per_mol": -0.2}
{"distance_angstrom": 6.41, "energy_kcal_per_mol": -0.1}
{"distance_angstrom": 7.41, "energy_kcal_per_mol": 0.0}
{"distance_angstrom": 9.41, "energy_kcal_per_mol": 0.0}